Bond lengths and angles, calculated (gas phase, atoms numbered as in the SMILES, hydrogens last)

C[S@@](=O)[C@H]1C(=O)NC(=O)[C@@H]1C(C)(C)C

bond	length (Å)
C1-S2	1.790
S2=O3	1.480
S2-C4	1.839
C4-C5	1.515
C5=O6	1.208
C5-N7	1.374
N7-C8	1.391
C8=O9	1.203
C8-C10	1.524
C10-C11	1.552
C11-C12	1.529
C11-C13	1.527
C11-C14	1.529
C10-C4	1.533

angle	value (degrees)
C1-S2-O3	107.2
C1-S2-C4	96.1
O3-S2-C4	105.8
S2-C4-C5	109.0
S2-C4-C10	109.3
C5-C4-C10	106.3
C4-C5-O6	127.4
C4-C5-N7	106.9
O6-C5-N7	125.7
C5-N7-C8	114.7
N7-C8-O9	123.7
N7-C8-C10	107.8
O9-C8-C10	128.5
C8-C10-C11	112.7

C[S@@](=O)[C@H]1C(=O)NC(=O)[C@H]1C(C)(C)C

bond	length (Å)
C1-S2	1.793
S2=O3	1.480
S2-C4	1.852
C4-C5	1.524
C5=O6	1.206
C5-N7	1.376
N7-C8	1.393
C8=O9	1.202
C8-C10	1.527
C10-C11	1.542
C11-C12	1.534
C11-C13	1.529
C11-C14	1.529
C10-C4	1.550

angle	value (degrees)
C1-S2-O3	104.5
C1-S2-C4	97.2
O3-S2-C4	107.5
S2-C4-C5	107.0
S2-C4-C10	115.1
C5-C4-C10	102.4
C4-C5-O6	128.2
C4-C5-N7	106.4
O6-C5-N7	125.4
C5-N7-C8	114.2
N7-C8-O9	123.8
N7-C8-C10	106.1
O9-C8-C10	130.0
C8-C10-C11	117.0

C[S@@](=O)[C@H]1C(=O)NC(=O)[C@H]1C(F)F

bond	length (Å)
C1-S2	1.789
S2=O3	1.484
S2-C4	1.829
C4-C5	1.524
C5=O6	1.205
C5-N7	1.376
N7-C8	1.389
C8=O9	1.198
C8-C10	1.530
C10-C11	1.524
C11-F12	1.364
C11-F13	1.348
C10-C4	1.537

angle	value (degrees)
C1-S2-O3	107.1
C1-S2-C4	96.2
O3-S2-C4	104.2
S2-C4-C5	113.7
S2-C4-C10	114.8
C5-C4-C10	104.9
C4-C5-O6	127.5
C4-C5-N7	106.7
O6-C5-N7	125.8
C5-N7-C8	114.9
N7-C8-O9	125.3
N7-C8-C10	106.9
O9-C8-C10	127.9
C8-C10-C11	108.9

C[S@@](=O)[C@@H]1C(=O)NC(=O)[C@@H]1C(N)=O

bond	length (Å)
C1-S2	1.794
S2=O3	1.485
S2-C4	1.858
C4-C5	1.513
C5=O6	1.205
C5-N7	1.383
N7-C8	1.379
C8=O9	1.206
C8-C10	1.523
C10-C11	1.525
C11-N12	1.344
C11=O13	1.217
C10-C4	1.533

angle	value (degrees)
C1-S2-O3	107.1
C1-S2-C4	99.3
O3-S2-C4	103.7
S2-C4-C5	109.6
S2-C4-C10	107.2
C5-C4-C10	103.3
C4-C5-O6	128.0
C4-C5-N7	106.6
O6-C5-N7	125.3
C5-N7-C8	114.3
N7-C8-O9	125.3
N7-C8-C10	106.2
O9-C8-C10	128.4
C8-C10-C11	118.3

C[S@@](=O)[C@H]1C(=O)NC(=O)[C@H]1C(N)=O

bond	length (Å)
C1-S2	1.793
S2=O3	1.484
S2-C4	1.866
C4-C5	1.518
C5=O6	1.202
C5-N7	1.388
N7-C8	1.382
C8=O9	1.206
C8-C10	1.523
C10-C11	1.523
C11-N12	1.341
C11=O13	1.219
C10-C4	1.530

angle	value (degrees)
C1-S2-O3	108.7
C1-S2-C4	98.6
O3-S2-C4	104.5
S2-C4-C5	103.1
S2-C4-C10	111.1
C5-C4-C10	103.2
C4-C5-O6	128.0
C4-C5-N7	106.1
O6-C5-N7	125.8
C5-N7-C8	114.2
N7-C8-O9	125.0
N7-C8-C10	106.1
O9-C8-C10	128.8
C8-C10-C11	119.3

C[S@@](=O)[C@@H]1C(=O)NC(=O)[C@@H]1[C@@H]1CO1

bond	length (Å)
C1-S2	1.790
S2=O3	1.482
S2-C4	1.837
C4-C5	1.520
C5=O6	1.207
C5-N7	1.374
N7-C8	1.389
C8=O9	1.199
C8-C10	1.524
C10-C11	1.507
C11-C12	1.462
C12-O13	1.427
C10-C4	1.539
O13-C11	1.425

angle	value (degrees)
C1-S2-O3	107.8
C1-S2-C4	99.0
O3-S2-C4	105.4
S2-C4-C5	109.8
S2-C4-C10	108.9
C5-C4-C10	104.3
C4-C5-O6	127.2
C4-C5-N7	106.9
O6-C5-N7	125.9
C5-N7-C8	114.6
N7-C8-O9	125.5
N7-C8-C10	106.7
O9-C8-C10	127.7
C8-C10-C11	112.6